# Reaction thermochemistry (computed, gas phase, 298.15 K, machine-learned potential, ±0.6 kcal/mol)

| reaction | reaction enthalpy (kcal/mol) | Gibbs energy of reaction (kcal/mol) |
| --- | --- | --- |
| C=CC1CC1 + Cl ⇌ CC(Cl)C1CC1 | -18.3 | -7.6 |
| CC(=O)NCC(CC=O)N(C)C + C#N ⇌ CC(=O)NCC(CC(O)C#N)N(C)C | -13.3 | -2.1 |